## Bond dissociation enthalpies (calculated, gas phase, 298.15 K, ±2 kJ/mol)

### CSC1CC(C#N)CO1

| bond | radicals formed | bond dissociation enthalpy (kJ/mol) |
| --- | --- | --- |
| C-S | C[S] + N#CC1C[CH]OC1 | 295 |
| C-S | [CH3] + N#CC1COC([S])C1 | 317 |
| C-H | CSC1C[C](C#N)CO1 + [H] | 376 |
| C-H | CS[C]1CC(C#N)CO1 + [H] | 386 |
| C-H | [CH2]SC1CC(C#N)CO1 + [H] | 398 |
| C-H | CSC1CC(C#N)[CH]O1 + [H] | 400 |
| C-H | CSC1[CH]C(C#N)CO1 + [H] | 415 |
| C-C | CSC1C[CH]CO1 + [C]#N | 491 |

### CSC1CC(C(=O)O)CO1

| bond | radicals formed | bond dissociation enthalpy (kJ/mol) |
| --- | --- | --- |
| C-S | C[S] + O=C(O)C1C[CH]OC1 | 298 |
| C-S | [CH3] + O=C(O)C1COC([S])C1 | 316 |
| C-C | CSC1C[CH]CO1 + O=[C]O | 378 |
| C-H | CSC1C[C](C(=O)O)CO1 + [H] | 380 |
| C-H | CS[C]1CC(C(=O)O)CO1 + [H] | 389 |
| C-H | CSC1CC(C(=O)O)[CH]O1 + [H] | 398 |
| C-H | [CH2]SC1CC(C(=O)O)CO1 + [H] | 399 |
| C-H | CSC1[CH]C(C(=O)O)CO1 + [H] | 414 |
| C-O | CSC1CC([C]=O)CO1 + [OH] | 458 |
| O-H | CSC1CC(C([O])=O)CO1 + [H] | 458 |

### CSC1CC(C(C)(C)C)CO1

| bond | radicals formed | bond dissociation enthalpy (kJ/mol) |
| --- | --- | --- |
| C-S | C[S] + CC(C)(C)C1C[CH]OC1 | 297 |
| C-S | [CH3] + CC(C)(C)C1COC([S])C1 | 315 |
| C-C | CSC1C[CH]CO1 + C[C](C)C | 351 |
| C-C | CSC1CC([C](C)C)CO1 + [CH3] | 363 |
| C-H | CS[C]1CC(C(C)(C)C)CO1 + [H] | 385 |
| C-H | [CH2]SC1CC(C(C)(C)C)CO1 + [H] | 395 |
| C-H | CSC1CC(C(C)(C)C)[CH]O1 + [H] | 397 |
| C-H | CSC1C[C](C(C)(C)C)CO1 + [H] | 400 |
| C-H | CSC1[CH]C(C(C)(C)C)CO1 + [H] | 406 |
| C-H | [CH2]C(C)(C)C1COC(SC)C1 + [H] | 424 |

### CSC1CC(C(C)C)CO1

| bond | radicals formed | bond dissociation enthalpy (kJ/mol) |
| --- | --- | --- |
| C-S | C[S] + CC(C)C1C[CH]OC1 | 295 |
| C-S | [CH3] + CC(C)C1COC([S])C1 | 314 |
| C-C | CSC1C[CH]CO1 + C[CH]C | 361 |
| C-C | C[CH]C1COC(SC)C1 + [CH3] | 371 |
| C-H | CS[C]1CC(C(C)C)CO1 + [H] | 384 |
| C-H | [CH2]SC1CC(C(C)C)CO1 + [H] | 396 |
| C-H | CSC1CC(C(C)C)[CH]O1 + [H] | 396 |
| C-H | CSC1C[C](C(C)C)CO1 + [H] | 406 |
| C-H | CSC1CC([C](C)C)CO1 + [H] | 408 |
| C-H | CSC1[CH]C(C(C)C)CO1 + [H] | 409 |
| C-H | [CH2]C(C)C1COC(SC)C1 + [H] | 427 |

### CSC1CC(C(F)(F)F)CO1

| bond | radicals formed | bond dissociation enthalpy (kJ/mol) |
| --- | --- | --- |
| C-S | C[S] + FC(F)(F)C1C[CH]OC1 | 298 |
| C-S | [CH3] + FC(F)(F)C1COC([S])C1 | 318 |
| C-H | CS[C]1CC(C(F)(F)F)CO1 + [H] | 389 |
| C-H | [CH2]SC1CC(C(F)(F)F)CO1 + [H] | 396 |
| C-H | CSC1CC(C(F)(F)F)[CH]O1 + [H] | 399 |
| C-C | CSC1C[CH]CO1 + F[C](F)F | 413 |
| C-H | CSC1[CH]C(C(F)(F)F)CO1 + [H] | 414 |
| C-H | CSC1C[C](C(F)(F)F)CO1 + [H] | 418 |
| C-F | CSC1CC([C](F)F)CO1 + [F] | 535 |

### CSC1CC(C)CO1

| bond | radicals formed | bond dissociation enthalpy (kJ/mol) |
| --- | --- | --- |
| C-S | C[S] + CC1C[CH]OC1 | 294 |
| C-S | [CH3] + CC1COC([S])C1 | 314 |
| C-C | CSC1C[CH]CO1 + [CH3] | 368 |
| C-H | CS[C]1CC(C)CO1 + [H] | 383 |
| C-H | [CH2]SC1CC(C)CO1 + [H] | 396 |
| C-H | CSC1CC(C)[CH]O1 + [H] | 396 |
| C-H | CSC1C[C](C)CO1 + [H] | 403 |
| C-H | CSC1[CH]C(C)CO1 + [H] | 409 |
| C-H | [CH2]C1COC(SC)C1 + [H] | 427 |

### CSC1CC(C=O)CO1

| bond | radicals formed | bond dissociation enthalpy (kJ/mol) |
| --- | --- | --- |
| C-S | C[S] + O=CC1C[CH]OC1 | 298 |
| C-S | [CH3] + O=CC1COC([S])C1 | 316 |
| C-C | CSC1C[CH]CO1 + [CH]=O | 341 |
| C-H | CSC1C[C](C=O)CO1 + [H] | 369 |
| C-H | CSC1CC([C]=O)CO1 + [H] | 376 |
| C-H | CS[C]1CC(C=O)CO1 + [H] | 390 |
| C-H | CSC1CC(C=O)[CH]O1 + [H] | 396 |
| C-H | [CH2]SC1CC(C=O)CO1 + [H] | 397 |
| C-H | CSC1[CH]C(C=O)CO1 + [H] | 417 |

### CSC1CC(CN)CO1

| bond | radicals formed | bond dissociation enthalpy (kJ/mol) |
| --- | --- | --- |
| C-S | C[S] + NCC1C[CH]OC1 | 296 |
| C-S | [CH3] + NCC1COC([S])C1 | 314 |
| C-C | CSC1C[CH]CO1 + [CH2]N | 339 |
| C-N | [CH2]C1COC(SC)C1 + [NH2] | 362 |
| C-H | CSC1CC([CH]N)CO1 + [H] | 382 |
| C-H | CS[C]1CC(CN)CO1 + [H] | 387 |
| C-H | [CH2]SC1CC(CN)CO1 + [H] | 395 |
| C-H | CSC1CC(CN)[CH]O1 + [H] | 398 |
| C-H | CSC1C[C](CN)CO1 + [H] | 406 |
| C-H | CSC1[CH]C(CN)CO1 + [H] | 409 |
| N-H | CSC1CC(C[NH])CO1 + [H] | 424 |